# Isomers, calculated (isolated molecules, 298.15 K, ±0.2 kcal/mol)

## C15H20N4

isomer: enthalpy above the lowest of these (kcal/mol)
C#C[C@H]1[C@@H](C/N=N/c2ccncn2)CCCC[C@@H]1C: 1.1
C#C[C@H]1[C@H](C/N=N/c2ccncn2)CCCC[C@H]1C: 0.7
C#C[C@H]1[C@@H](C/N=N/c2ccncn2)CCCC[C@H]1C: 0.0

## C5H10ClNO

NC/C=C\[C@H](O)CCl: 0.2
NC/C=C/[C@H](O)CCl: 0.0